**Computed isomers (gas phase, 298.15 K)**

C6H4O4S (±0.5 kcal/mol):

isomer: ΔH relative to the lowest isomer listed (kcal/mol)
O=C(O)c1ccc(C(=O)O)s1: 0.0
O=C(O)c1cscc1C(=O)O: 4.1

C9H15BrO (±0.2 kcal/mol):

C=CO[C@@H](Br)/C=C/C(C)(C)C: 0.0
C=CO[C@@H](Br)/C=C\C(C)(C)C: 4.1

C6H6N2O3 (±0.5 kcal/mol):

CC(=O)Oc1ccnc(O)n1: 0.0
O=C(O)c1ccnc(CO)n1: 5.0
COC(=O)c1cc(O)ncn1: 6.8
COC(=O)c1ccnc(O)n1: 7.0
CC(=O)c1nc(C(N)=O)co1: 8.2
CC(=O)c1coc(C(N)=O)n1: 9.1
COC(=O)c1nccc(O)n1: 9.4
CC(=O)Nc1nc(C=O)co1: 18.0
CC(=O)Nc1coc(C=O)n1: 18.6
COc1ccc(C(=O)O)nn1: 28.3
O=[N+]([O-])c1coc(C2CC2)n1: 106.6
O=[N+]([O-])c1nc(C2CC2)co1: 114.0

C19H17NO2S2 (±0.3 kcal/mol):

C=Cc1c(CO)ccc2c(S)c(/N=C/c3ccsc3)cc(CO)c12: 0.0
C=Cc1c(CO)ccc2c(S)c(/N=C\c3ccsc3)cc(CO)c12: 2.9

C10H12O3 (±0.2 kcal/mol):

CC/C=C/C(=O)OCc1ccco1: 0.0
CC/C=C\C(=O)OCc1ccco1: 2.0

C10H11F3N4O4 (±0.9 kcal/mol):

O=C[C@H]1CC[C@H](OC(=O)n2nnc(OC(F)(F)F)n2)CC1: 0.0
O=Cc1c(OC(F)(F)F)nnc(O[C@@H]2CCCN2)c1NO: 33.7

C7H11N (±0.18 kcal/mol):

C#C/C=C\CN(C)C: 0.0
C#C/C=C/CN(C)C: 0.2

C15H13NO (±0.3 kcal/mol):

C(=C\[C@@H]1COc2cnccc21)/c1ccccc1: 0.0
C(=C/[C@@H]1COc2cnccc21)/c1ccccc1: 1.5